Isomers, calculated (isolated molecules, 298.15 K):

**C15H26FNO (±3 kJ/mol)**

{"isomer": "CC(C)[C@]1(/C=N/O)[C@@H](C)[C@H](C)[C@H]2CCCC[C@@]21F", "enthalpy_above_the_lowest_of_these_kj_per_mol": 146}
{"isomer": "O[C@H]([C@H]1CCC[C@H]1F)[C@H]1CC[C@@H]2CCCC[C@H]2N1", "enthalpy_above_the_lowest_of_these_kj_per_mol": 0}

**C10H14F2O (±2 kJ/mol)**

{"isomer": "C=C[C@H](OC/C=C/C(F)F)C1CC1", "enthalpy_above_the_lowest_of_these_kj_per_mol": 28}
{"isomer": "C=CC[C@H](C=C)OC/C=C/C(F)F", "enthalpy_above_the_lowest_of_these_kj_per_mol": 0}

**C11H13NO (±1 kJ/mol)**

{"isomer": "c1ccc(C[C@H]2C[N@@]2[C@@H]2CO2)cc1", "enthalpy_above_the_lowest_of_these_kj_per_mol": 12}
{"isomer": "c1ccc(C[C@H]2C[N@@]2[C@H]2CO2)cc1", "enthalpy_above_the_lowest_of_these_kj_per_mol": 10}
{"isomer": "c1ccc(C[C@H]2C[N@]2[C@@H]2CO2)cc1", "enthalpy_above_the_lowest_of_these_kj_per_mol": 3}
{"isomer": "c1ccc(C[C@H]2C[N@]2[C@H]2CO2)cc1", "enthalpy_above_the_lowest_of_these_kj_per_mol": 0}

**C12H11F3O (±1.1 kJ/mol)**

{"isomer": "OC/C=C\\C=C/c1ccc(C(F)(F)F)cc1", "enthalpy_above_the_lowest_of_these_kj_per_mol": 17}
{"isomer": "OC/C=C/C=C\\c1ccc(C(F)(F)F)cc1", "enthalpy_above_the_lowest_of_these_kj_per_mol": 10}
{"isomer": "OC/C=C\\C=C\\c1ccc(C(F)(F)F)cc1", "enthalpy_above_the_lowest_of_these_kj_per_mol": 7}
{"isomer": "OC/C=C/C=C/c1ccc(C(F)(F)F)cc1", "enthalpy_above_the_lowest_of_these_kj_per_mol": 0}

**C6H11NO2 (±0.8 kJ/mol)**

{"isomer": "CC(=O)C[C@H](O)/C=C/N", "enthalpy_above_the_lowest_of_these_kj_per_mol": 6}
{"isomer": "CC(=O)C[C@H](O)/C=C\\N", "enthalpy_above_the_lowest_of_these_kj_per_mol": 0}

**C8H11NO3S2 (±3 kJ/mol)**

{"isomer": "O=S(=O)(NCS)c1cccc(CO)c1", "enthalpy_above_the_lowest_of_these_kj_per_mol": 37}
{"isomer": "O=S(=O)(NCCO)c1cccc(S)c1", "enthalpy_above_the_lowest_of_these_kj_per_mol": 25}
{"isomer": "CSCNS(=O)(=O)c1cccc(O)c1", "enthalpy_above_the_lowest_of_these_kj_per_mol": 18}
{"isomer": "CSc1cccc(S(=O)(=O)NCO)c1", "enthalpy_above_the_lowest_of_these_kj_per_mol": 13}
{"isomer": "Cc1cc(S)c(S(N)(=O)=O)c(CO)c1", "enthalpy_above_the_lowest_of_these_kj_per_mol": 0}